Calculated geometry (isolated molecules, Å, at the energy minimum):

C=NOC(=O)C[SiH3], C3H7NO2Si:

Rotational constants (GHz): 2.856, 1.604, 1.126

14
C3H7NO2Si
H 1.6708 0.1124 -2.4885
C -0.4904 0.8074 -0.9350
C -1.0093 -0.5828 -0.7812
H 1.7638 2.2643 -1.4087
N -0.3608 -0.3714 1.4616
Si 1.3686 0.8526 -1.2512
H 2.1058 0.2536 -0.1262
O -0.9331 -1.1787 0.4596
H -0.9849 1.2262 -1.8095
H 0.0851 -0.5005 3.4030
H -0.6970 1.4152 -0.0585
H -0.7140 -2.0306 2.6421
O -1.4681 -1.2491 -1.6631
C -0.3367 -1.0186 2.5556

C#CCCCc1ccc(N)cc1, C11H13N:

Rotational constants (GHz): 1.912, 0.513, 0.448

25
C11H13N
H 4.4959 -0.5768 -0.8680
N 4.0462 -0.8197 -0.0010
C 0.5109 -1.5715 0.7789
C 1.8980 -1.6030 0.8190
H -2.8476 3.1883 -2.3979
H -2.0272 -0.3641 -1.1163
H -2.1501 2.2351 1.6497
H -0.6710 1.6844 0.8826
H -0.0495 -2.1797 1.4790
H -2.0872 -1.7206 -0.0032
H 4.4438 -1.6600 0.3849
C -0.1740 -0.7824 -0.1453
H 2.4051 -2.2247 1.5460
H 0.0793 0.6072 -1.7556
C 0.5846 -0.0197 -1.0316
C -1.7599 1.6463 0.8191
C 2.6484 -0.8371 -0.0750
C -2.2307 0.1953 0.9495
C 1.9737 -0.0425 -1.0013
C -2.1805 2.2634 -0.4381
H 2.5396 0.5627 -1.6983
H -3.3212 0.1685 0.9271
H -1.9136 -0.1770 1.9258
C -2.5359 2.7470 -1.4844
C -1.6771 -0.7193 -0.1458

C[C@@]12C[C@@H](/N=C/[C@@H]3CO[C@H](OCF)C3)CC[C@H]1CCC[C@@H]2C=O, C18H28FNO3:

Rotational constants (GHz): 0.664, 0.090, 0.088

51
C18H28FNO3
H -0.1134 0.6721 1.7148
H -1.0722 -3.4221 1.5974
O 0.9323 -5.2811 0.9576
C -0.3279 2.1800 0.1633
C 0.5614 2.7717 -0.9517
H 1.8946 -0.4635 0.7683
H 1.7575 2.1410 -2.6175
H 0.3375 1.1453 -2.3565
H -0.1016 -6.4657 -0.3788
O 0.8468 4.9146 1.9355
C -0.7878 3.3370 1.1060
C 0.3068 -2.0855 -0.0277
H -2.4155 4.1616 -0.0258
H 1.4089 3.2584 -0.4470
H -1.5262 2.8982 1.7903
F 1.3264 -7.4433 1.4970
H 1.5457 -5.8988 2.7518
H -1.0193 3.4186 -2.2662
C -0.6020 4.9917 -0.8358
H -2.1556 1.0682 0.4321
H 1.3188 1.6585 1.4595
H 1.1963 -4.1935 -1.2332
C -0.1609 3.8527 -1.7465
H 2.3861 -0.0897 -1.6766
H 1.0488 -2.3989 0.7205
C -0.6192 -3.1500 -0.5225
H -1.2596 -2.7103 -1.2827
H -0.1438 -6.3733 2.3166
H 0.6033 3.1438 2.8283
C -0.0919 -5.4387 -0.0210
C -1.4573 -3.7471 0.6277
C -1.5974 1.5206 -0.3903
H 0.2815 5.4975 -0.4462
C 0.8750 -6.2220 1.9619
N 0.2374 -0.8911 -0.4455
C 1.9827 0.6979 -1.0382
C 1.1930 0.0614 0.1040
C 0.3119 3.8330 2.0159
H -2.2506 2.2410 -0.8766
C 0.1362 -4.3781 -1.0768
H 0.5092 4.2343 -2.5201
O -1.3509 -5.1682 0.5183
H -1.1745 5.7299 -1.3996
H -1.6265 5.3126 1.0305
H -0.3058 -4.7030 -2.0155
H 2.8337 1.2308 -0.6043
C -1.4412 4.4910 0.3377
C 1.1407 1.6784 -1.8441
H -1.3638 0.7293 -1.0950
C 0.5030 1.1450 0.9439
H -2.5109 -3.4923 0.5624

C[C@@]1(S(N)(=O)=O)O[C@H]1OCN, C4H10N2O4S:

Rotational constants (GHz): 2.152, 0.557, 0.534

21
C4H10N2O4S
H -1.1115 -2.8891 1.8433
H 0.2245 -2.8164 2.8789
H 0.2016 2.7210 -2.5996
C 0.1252 0.1006 -0.7711
H -2.1784 1.1863 -1.8794
H 0.7121 1.6352 1.3637
H -0.1514 1.0464 -3.0853
N -0.2818 -2.3866 2.1198
S 0.7025 -2.0465 0.8573
C 0.3699 -0.3091 0.6082
H 0.4312 0.4021 2.6109
C 0.9136 0.6094 1.6572
H 1.9858 0.4630 1.7617
O -0.9633 -0.0907 0.1516
C -0.2935 1.8006 -2.3097
H 0.1388 -0.6357 -1.5686
O 0.4248 1.3749 -1.1298
N -1.6854 2.0315 -2.1306
H -1.8509 2.7156 -1.4063
O 2.0451 -2.1681 1.3262
O 0.2410 -2.7445 -0.2983